## Conformers of C[S@](=O)c1ccc(CN)[nH]1, calculated (isolated molecules, atoms numbered as in the SMILES, hydrogens last, ±0.4 kJ/mol)

conformer: shape | ΔE (kJ/mol)
1: C1-S2-C4-C5 -92°; C6-C7-C8-N9 -146°; C7-C8-N9-H18 71° | 0.00
2: C1-S2-C4-C5 -81°; C6-C7-C8-N9 148°; C7-C8-N9-H18 -71° | 0.69
3: C1-S2-C4-C5 -83°; C6-C7-C8-N9 -99°; C7-C8-N9-H18 55° | 5.85
4: C1-S2-C4-C5 -82°; C6-C7-C8-N9 102°; C7-C8-N9-H18 61° | 6.26
5: C1-S2-C4-C5 -86°; C6-C7-C8-N9 -21°; C7-C8-N9-H18 176° | 8.01